**Computed isomers (isolated molecules, 298.15 K)**

**C16H22N2O2S3 (±1.4 kJ/mol)**

isomer	ΔH relative to the lowest isomer listed (kJ/mol)
CC/C(C[C@]1(NS(=O)(=O)c2cccc(SC)c2)CS1)=N\C1CC1	0
CC/C(C[C@]1(NS(=O)(=O)c2cccc(SC)c2)CS1)=N/C1CC1	23

**C5H4FN3O2 (±2 kJ/mol)**

isomer	ΔH relative to the lowest isomer listed (kJ/mol)
O=C(O)Nc1ccnc(F)n1	0
Nc1nc(F)cc(C(=O)O)n1	7
Cc1cnc(F)nc1[N+](=O)[O-]	392
O=[N+]([O-])c1nccc(CF)n1	427

**C6H15NOSi (±0.8 kJ/mol)**

isomer	ΔH relative to the lowest isomer listed (kJ/mol)
C[Si](C)(C)[N@]1C[C@H]1CO	0
C[Si](C)(C)[N@]1C[C@@H]1CO	0

**C9H9NO4 (±3 kJ/mol)**

isomer	ΔH relative to the lowest isomer listed (kJ/mol)
NC(=O)COC(=O)c1cccc(O)c1	0
COC(=O)c1cncc(C)c1C(=O)O	27
CC(=O)Oc1ccncc1OC(C)=O	59
C=Cc1cc(C(=O)OC)c(C(N)=O)o1	98
CC(=O)OCc1cccc(ON=O)c1	306

**C7H9NO3 (±0.9 kJ/mol)**

isomer	ΔH relative to the lowest isomer listed (kJ/mol)
O=C(O)/C=N/C(=O)CC1CC1	0
O=C(O)/C=N\C(=O)CC1CC1	4

**C4H9ClN2O (±1.5 kJ/mol)**

isomer	ΔH relative to the lowest isomer listed (kJ/mol)
CC(=O)NCNCCl	0
NCC(=O)NCCCl	1
NCN1CCO[C@H]1Cl	96
NC/C(CCCl)=N/O	194
CN(C)C[C@H](Cl)N=O	324

**C7H8FNO2 (±0.9 kJ/mol)**

isomer	ΔH relative to the lowest isomer listed (kJ/mol)
C#CCCC(=O)O/N=C\CF	0
C#CCCC(=O)O/N=C/CF	2

**C12H11NO3 (±1.1 kJ/mol)**

isomer	ΔH relative to the lowest isomer listed (kJ/mol)
C#C[C@]12CCC[C@@]1(C(=O)O)c1ocnc1C2	0
C#C[C@]12CCC[C@]1(C(=O)O)c1ocnc1C2	72